**Calculated isomers of C14H16O (isolated molecules, 298.15 K, ±1 kJ/mol)**

isomer: relative enthalpy (kJ/mol)
C=C(C)[C@H]1CC[C@H](c2ccccc2)C1=O: 1.3
C=C(C)[C@H]1CC[C@@H](c2ccccc2)C1=O: 0.0